# Isomers of C8H15BO4, calculated (isolated molecules, 298.15 K, ±2 kJ/mol)

| isomer | ΔH relative to the lowest isomer listed (kJ/mol) |
| --- | --- |
| CC(C)(C)CC(=O)C(=O)CB(O)O | 0.0 |
| CC(=O)O[C@H](CC1CCC1)B(O)O | 54.8 |